Electron affinities of radicals, calculated (isolated molecules, 298.15 K, ±0.6 kcal/mol):

| radical | anion | electron affinity (kcal/mol) |
| --- | --- | --- |
| FC(F)(F)OCC1=C[N]C=N1 | FC(F)(F)OCc1c[n-]cn1 | 69.7 |
| FC(F)(F)Oc1ccc(C(F)(F)F)c(C[N]c2ncns2)c1 | FC(F)(F)Oc1ccc(C(F)(F)F)c(C[N-]c2ncns2)c1 | 71.2 |